Electron affinities of radicals (calculated, gas phase, 298.15 K, from a machine-learned potential, ±1.7 kJ/mol):

| radical | anion | electron affinity (kJ/mol) |
| --- | --- | --- |
| [O]B(O)C1CCSC1 | [O-]B(O)C1CCSC1 | 322 |
| [NH]C(=O)NF | [NH-]C(=O)NF | 313 |
| NC(=O)[N]F | NC(=O)[N-]F | 264 |
| C[CH]C#[N+][O-] | C[CH-]C#[N+][O-] | 134 |
| [NH]Cc1cocc1F | [NH-]Cc1cocc1F | 107 |